Spider of single atoms of Br and K, K20Br18, calculated:

Start (Å):
Br (2.13, 2.57, -0.02); Br (-0.74, 2.96, 0.17); Br (-2.79, 1.30, -0.03); Br (-2.78, -1.19, 0.01); K (-0.77, -2.97, 0.02); Br (2.04, -2.58, 0.05); Br (5.80, 2.51, 1.42); K (8.16, 3.54, 2.54); Br (10.15, 4.28, 0.25); K (12.02, 5.08, -2.21); Br (2.44, 5.74, 1.43); K (3.38, 8.13, 2.61); K (4.08, 10.27, 0.33); K (4.87, 12.16, -2.22); K (-2.29, 5.72, 1.42); Br (-3.47, 8.26, 2.49); Br (-4.35, 10.24, 0.28); K (-5.08, 11.99, -2.20); K (-5.96, 2.40, 1.58); K (-8.28, 3.40, 2.70); Br (-10.07, 4.16, 0.17); K (-12.04, 4.85, -2.25); K (-5.53, -2.43, 1.54); Br (-8.28, -3.42, 2.64); Br (-10.19, -4.30, 0.22); K (-12.06, -5.02, -2.09); K (-2.28, -5.74, 1.44); Br (-3.28, -8.30, 2.62); K (-4.15, -10.24, 0.22); Br (-4.94, -12.10, -2.17); K (2.45, -5.76, 1.50); K (3.46, -8.32, 2.66); K (4.37, -10.16, 0.16); Br (5.04, -12.12, -2.17); Br (5.73, -2.41, 1.47); K (8.24, -3.30, 2.61); Br (10.13, -4.16, 0.10); K (12.07, -4.83, -2.20)

Relaxed: K20Br18
Energy released: 39.7 eV, ±2%

Relaxed positions (Å):
Br (2.65, 2.19, 2.76); Br (1.44, 1.59, -1.96); Br (-1.85, 1.04, 0.69); Br (-2.67, -3.01, -0.90); K (-0.74, -0.71, -1.92); Br (1.66, -2.69, -1.33); Br (5.24, 1.27, -0.39); K (5.50, 0.72, 2.87); Br (8.50, -0.04, 2.58); K (8.24, 0.38, -0.44); Br (0.29, 5.20, 0.52); K (-2.45, 6.35, 1.50); K (-1.17, 3.34, -1.59); K (-3.12, 0.47, -5.91); K (-0.31, 3.00, 2.79); Br (-2.93, 4.43, 3.89); Br (-3.88, 4.82, -0.84); K (-5.41, 2.66, -2.48); K (-4.50, 2.65, 1.58); K (-5.54, 3.31, 5.18); Br (-7.42, 3.58, 2.76); K (-7.83, 0.56, 2.32); K (-3.99, -1.38, 1.50); Br (-5.13, 0.43, 3.94); Br (-6.07, 0.60, -0.28); K (-5.50, -1.90, -2.10); K (-0.26, -5.08, -0.60); Br (-2.10, -7.41, 0.13); K (-4.48, -5.56, -0.10); Br (-6.46, -3.33, 0.53); K (3.03, 3.56, -0.09); K (2.18, -0.16, 0.71); K (4.69, -1.83, -1.22); Br (7.81, -2.54, -1.42); Br (4.53, -2.09, 1.91); K (7.54, -3.02, 2.04); Br (8.87, -5.79, 1.70); K (8.96, -5.38, -1.20)

Heated to 2200 K, 1.5 ps at each temperature: K19Br18 and K